Bond dissociation enthalpy by substituent (calculated, gas phase, 298.15 K, ±2 kJ/mol)

| substituent | molecule | product | bond dissociation enthalpy (kJ/mol) |
| --- | --- | --- | --- |
| dimethylamino | CN(C)C(N)C(=O)OCS | CN(C)C(N)[C]=O + [O]CS | 411 |
| benzyl | NC(Cc1ccccc1)C(=O)OCS | NC([C]=O)Cc1ccccc1 + [O]CS | 411 |
| aminomethyl | NCC(N)C(=O)OCS | NCC(N)[C]=O + [O]CS | 412 |
| tert-butyl | CC(C)(C)C(N)C(=O)OCS | CC(C)(C)C(N)[C]=O + [O]CS | 412 |
| methoxy | COC(N)C(=O)OCS | COC(N)[C]=O + [O]CS | 412 |
| methyl | CC(N)C(=O)OCS | CC(N)[C]=O + [O]CS | 413 |
| methylthio | CSC(N)C(=O)OCS | CSC(N)[C]=O + [O]CS | 413 |
| methoxycarbonyl | COC(=O)C(N)C(=O)OCS | COC(=O)C(N)[C]=O + [O]CS | 413 |
| carboxy | NC(C(=O)O)C(=O)OCS | NC([C]=O)C(=O)O + [O]CS | 413 |
| vinyl | C=CC(N)C(=O)OCS | C=CC(N)[C]=O + [O]CS | 413 |
| ethyl | CCC(N)C(=O)OCS | CCC(N)[C]=O + [O]CS | 413 |
| isopropyl | CC(C)C(N)C(=O)OCS | CC(C)C(N)[C]=O + [O]CS | 414 |
| H | NCC(=O)OCS | NC[C]=O + [O]CS | 414 |
| amino | NC(N)C(=O)OCS | NC(N)[C]=O + [O]CS | 414 |
| ethynyl | C#CC(N)C(=O)OCS | C#CC(N)[C]=O + [O]CS | 414 |
| acetyl | CC(=O)C(N)C(=O)OCS | CC(=O)C(N)[C]=O + [O]CS | 415 |
| cyclopropyl | NC(C(=O)OCS)C1CC1 | NC([C]=O)C1CC1 + [O]CS | 415 |
| mercapto | NC(S)C(=O)OCS | NC(S)[C]=O + [O]CS | 415 |
| fluoro | NC(F)C(=O)OCS | NC(F)[C]=O + [O]CS | 417 |
| phenyl | NC(C(=O)OCS)c1ccccc1 | NC([C]=O)c1ccccc1 + [O]CS | 417 |
| formyl | NC(C=O)C(=O)OCS | NC([C]=O)C=O + [O]CS | 417 |
| hydroxymethyl | NC(CO)C(=O)OCS | NC([C]=O)CO + [O]CS | 417 |
| trifluoromethyl | NC(C(=O)OCS)C(F)(F)F | NC([C]=O)C(F)(F)F + [O]CS | 417 |
| acetoxy | CC(=O)OC(N)C(=O)OCS | CC(=O)OC(N)[C]=O + [O]CS | 418 |
| cyano | N#CC(N)C(=O)OCS | N#CC(N)[C]=O + [O]CS | 418 |
| chloro | NC(Cl)C(=O)OCS | NC(Cl)[C]=O + [O]CS | 420 |
| acetamido | CC(=O)NC(N)C(=O)OCS | CC(=O)NC(N)[C]=O + [O]CS | 421 |
| carbamoyl | NC(=O)C(N)C(=O)OCS | NC(=O)C(N)[C]=O + [O]CS | 421 |
| hydroxy | NC(O)C(=O)OCS | NC(O)[C]=O + [O]CS | 421 |
| bromo | NC(Br)C(=O)OCS | NC(Br)[C]=O + [O]CS | 421 |
| nitro | NC(C(=O)OCS)[N+](=O)[O-] | NC([C]=O)[N+](=O)[O-] + [O]CS | 421 |
| methylsulfonyl | CS(=O)(=O)C(N)C(=O)OCS | CS(=O)(=O)C(N)[C]=O + [O]CS | 423 |

| substituent | molecule | product | bond dissociation enthalpy (kJ/mol) |
| --- | --- | --- | --- |
| bromo | COCC(N)CBr | COC[CH]CBr + [NH2] | 355 |
| tert-butyl | COCC(N)CC(C)(C)C | COC[CH]CC(C)(C)C + [NH2] | 358 |
| methylsulfonyl | COCC(N)CS(C)(=O)=O | COC[CH]CS(C)(=O)=O + [NH2] | 361 |
| mercapto | COCC(N)CS | COC[CH]CS + [NH2] | 363 |
| hydroxymethyl | COCC(N)CCO | COC[CH]CCO + [NH2] | 363 |
| methylthio | COCC(N)CSC | COC[CH]CSC + [NH2] | 363 |
| chloro | COCC(N)CCl | COC[CH]CCl + [NH2] | 364 |
| ethyl | CCCC(N)COC | CCC[CH]COC + [NH2] | 366 |
| nitro | COCC(N)C[N+](=O)[O-] | COC[CH]C[N+](=O)[O-] + [NH2] | 366 |
| trifluoromethyl | COCC(N)CC(F)(F)F | COC[CH]CC(F)(F)F + [NH2] | 366 |
| isopropyl | COCC(N)CC(C)C | COC[CH]CC(C)C + [NH2] | 366 |
| aminomethyl | COCC(N)CCN | COC[CH]CCN + [NH2] | 367 |
| dimethylamino | COCC(N)CN(C)C | COC[CH]CN(C)C + [NH2] | 367 |
| formyl | COCC(N)CC=O | COC[CH]CC=O + [NH2] | 367 |
| cyclopropyl | COCC(N)CC1CC1 | COC[CH]CC1CC1 + [NH2] | 367 |
| H | COCC(C)N | C[CH]COC + [NH2] | 368 |
| methyl | CCC(N)COC | CC[CH]COC + [NH2] | 368 |
| vinyl | C=CCC(N)COC | C=CC[CH]COC + [NH2] | 369 |
| carbamoyl | COCC(N)CC(N)=O | COC[CH]CC(N)=O + [NH2] | 369 |
| benzyl | COCC(N)CCc1ccccc1 | COC[CH]CCc1ccccc1 + [NH2] | 369 |
| acetoxy | COCC(N)COC(C)=O | COC[CH]COC(C)=O + [NH2] | 370 |
| phenyl | COCC(N)Cc1ccccc1 | COC[CH]Cc1ccccc1 + [NH2] | 370 |
| acetyl | COCC(N)CC(C)=O | COC[CH]CC(C)=O + [NH2] | 371 |
| fluoro | COCC(N)CF | COC[CH]CF + [NH2] | 372 |
| methoxycarbonyl | COCC(N)CC(=O)OC | COC[CH]CC(=O)OC + [NH2] | 372 |
| amino | COCC(N)CN | COC[CH]CN + [NH2] | 373 |
| methoxy | COCC(N)COC | COC[CH]COC + [NH2] | 373 |
| cyano | COCC(N)CC#N | COC[CH]CC#N + [NH2] | 373 |
| acetamido | COCC(N)CNC(C)=O | COC[CH]CNC(C)=O + [NH2] | 373 |
| ethynyl | C#CCC(N)COC | C#CC[CH]COC + [NH2] | 373 |
| hydroxy | COCC(N)CO | COC[CH]CO + [NH2] | 373 |
| carboxy | COCC(N)CC(=O)O | COC[CH]CC(=O)O + [NH2] | 374 |

| substituent | molecule | product | bond dissociation enthalpy (kJ/mol) |
| --- | --- | --- | --- |
| acetoxy | CC(=O)OCNC(=O)C(N)C(C)=O | CC(=O)OCNC(=O)C([NH])C(C)=O + [H] | 421 |
| aminomethyl | CC(=O)C(N)C(=O)NCCN | CC(=O)C([NH])C(=O)NCCN + [H] | 427 |
| H | CNC(=O)C(N)C(C)=O | CNC(=O)C([NH])C(C)=O + [H] | 427 |
| methyl | CCNC(=O)C(N)C(C)=O | CCNC(=O)C([NH])C(C)=O + [H] | 427 |
| ethyl | CCCNC(=O)C(N)C(C)=O | CCCNC(=O)C([NH])C(C)=O + [H] | 427 |
| isopropyl | CC(=O)C(N)C(=O)NCC(C)C | CC(=O)C([NH])C(=O)NCC(C)C + [H] | 427 |
| amino | CC(=O)C(N)C(=O)NCN | CC(=O)C([NH])C(=O)NCN + [H] | 427 |
| vinyl | C=CCNC(=O)C(N)C(C)=O | C=CCNC(=O)C([NH])C(C)=O + [H] | 427 |
| benzyl | CC(=O)C(N)C(=O)NCCc1ccccc1 | CC(=O)C([NH])C(=O)NCCc1ccccc1 + [H] | 428 |
| ethynyl | C#CCNC(=O)C(N)C(C)=O | C#CCNC(=O)C([NH])C(C)=O + [H] | 428 |
| acetyl | CC(=O)CNC(=O)C(N)C(C)=O | CC(=O)CNC(=O)C([NH])C(C)=O + [H] | 428 |
| cyclopropyl | CC(=O)C(N)C(=O)NCC1CC1 | CC(=O)C([NH])C(=O)NCC1CC1 + [H] | 428 |
| phenyl | CC(=O)C(N)C(=O)NCc1ccccc1 | CC(=O)C([NH])C(=O)NCc1ccccc1 + [H] | 428 |
| tert-butyl | CC(=O)C(N)C(=O)NCC(C)(C)C | CC(=O)C([NH])C(=O)NCC(C)(C)C + [H] | 428 |
| methoxy | COCNC(=O)C(N)C(C)=O | COCNC(=O)C([NH])C(C)=O + [H] | 428 |
| 4-nitrophenyl | CC(=O)C(N)C(=O)NCc1ccc([N+](=O)[O-])cc1 | CC(=O)C([NH])C(=O)NCc1ccc([N+](=O)[O-])cc1 + [H] | 428 |
| dimethylamino | CC(=O)C(N)C(=O)NCN(C)C | CC(=O)C([NH])C(=O)NCN(C)C + [H] | 428 |
| hydroxy | CC(=O)C(N)C(=O)NCO | CC(=O)C([NH])C(=O)NCO + [H] | 428 |
| formyl | CC(=O)C(N)C(=O)NCC=O | CC(=O)C([NH])C(=O)NCC=O + [H] | 429 |
| hydroxymethyl | CC(=O)C(N)C(=O)NCCO | CC(=O)C([NH])C(=O)NCCO + [H] | 429 |
| acetamido | CC(=O)NCNC(=O)C(N)C(C)=O | CC(=O)NCNC(=O)C([NH])C(C)=O + [H] | 429 |
| trifluoromethyl | CC(=O)C(N)C(=O)NCC(F)(F)F | CC(=O)C([NH])C(=O)NCC(F)(F)F + [H] | 429 |
| methylthio | CSCNC(=O)C(N)C(C)=O | CSCNC(=O)C([NH])C(C)=O + [H] | 429 |
| fluoro | CC(=O)C(N)C(=O)NCF | CC(=O)C([NH])C(=O)NCF + [H] | 429 |
| chloro | CC(=O)C(N)C(=O)NCCl | CC(=O)C([NH])C(=O)NCCl + [H] | 429 |
| bromo | CC(=O)C(N)C(=O)NCBr | CC(=O)C([NH])C(=O)NCBr + [H] | 429 |
| nitro | CC(=O)C(N)C(=O)NC[N+](=O)[O-] | CC(=O)C([NH])C(=O)NC[N+](=O)[O-] + [H] | 430 |
| carbamoyl | CC(=O)C(N)C(=O)NCC(N)=O | CC(=O)C([NH])C(=O)NCC(N)=O + [H] | 430 |
| methoxycarbonyl | COC(=O)CNC(=O)C(N)C(C)=O | COC(=O)CNC(=O)C([NH])C(C)=O + [H] | 430 |
| mercapto | CC(=O)C(N)C(=O)NCS | CC(=O)C([NH])C(=O)NCS + [H] | 430 |
| cyano | CC(=O)C(N)C(=O)NCC#N | CC(=O)C([NH])C(=O)NCC#N + [H] | 430 |
| methylsulfonyl | CC(=O)C(N)C(=O)NCS(C)(=O)=O | CC(=O)C([NH])C(=O)NCS(C)(=O)=O + [H] | 431 |
| carboxy | CC(=O)C(N)C(=O)NCC(=O)O | CC(=O)C([NH])C(=O)NCC(=O)O + [H] | 434 |